Reaction enthalpies from bond strengths, calculated (gas phase, 298.15 K, bond dissociation enthalpies in kcal/mol, ±0.5 kcal/mol):

CC(C)c1ccncc1O + chloromethane, CCl -> isobutane, CC(C)C + Oc1cnccc1Cl; broken C-C in CC(C)c1ccncc1O 101.4, C-Cl in chloromethane, CCl 83.6; formed C-C in isobutane, CC(C)C 88.2, C-Cl in Oc1cnccc1Cl 97.8; ΔH 185.0 - 186.0 = -1.0 kcal/mol

CC(C)c1ccncc1S + water, O -> methanol, CO + CCc1ccncc1S; broken C-C in CC(C)c1ccncc1S 75.8, O-H in water, O 118.6; formed C-O in methanol, CO 91.8, C-H in CCc1ccncc1S 88.0; ΔH 194.4 - 179.8 = 14.6 kcal/mol

CC(C)c1cnccc1-c1ccccc1 + hydrogen fluoride, F -> CC(C)F + (4-pyridyl)benzene, c1ccc(-c2ccncc2)cc1; broken C-C in CC(C)c1cnccc1-c1ccccc1 98.8, F-H in hydrogen fluoride, F 136.3; formed C-F in CC(C)F 115.3, C-H in (4-pyridyl)benzene, c1ccc(-c2ccncc2)cc1 113.0; ΔH 235.1 - 228.3 = 6.8 kcal/mol

CC(C)c1cnccc1Br + water, O -> Oc1cnccc1Br + propane, CCC; broken C-C in CC(C)c1cnccc1Br 102.8, O-H in water, O 118.6; formed C-O in Oc1cnccc1Br 113.7, C-H in propane, CCC 98.4; ΔH 221.4 - 212.1 = 9.3 kcal/mol